Conformers (calculated, isolated molecules, atoms numbered as in the SMILES, hydrogens last, machine-learned potential, ±0.004 eV):

**Cc1cc(Cc2cc(C=O)ccc2Cl)c(O)nn1**

| conformer | shape | relative energy (eV) |
| --- | --- | --- |
| 1 | C3-C4-C5-C6 106°; C4-C5-C6-C7 98°; C7-C8-C9-O10 179°; C4-C15-O16-H29 -179° | 0.000 |
| 2 | C3-C4-C5-C6 104°; C4-C5-C6-C7 97°; C7-C8-C9-O10 -179°; C4-C15-O16-H29 -179° | 0.000 |
| 3 | C3-C4-C5-C6 -9°; C4-C5-C6-C7 103°; C7-C8-C9-O10 -1°; C4-C15-O16-H29 -179° | 0.001 |
| 4 | C3-C4-C5-C6 -108°; C4-C5-C6-C7 -100°; C7-C8-C9-O10 0°; C4-C15-O16-H29 179° | 0.009 |

**Cc1cc(Cc2nnn([C@@H](C)S)n2)c(CN)cn1**

| conformer | shape | relative energy (eV) |
| --- | --- | --- |
| 1 | C3-C4-C5-C6 74°; C4-C5-C6-N7 80°; N8-N9-C10-C11 143°; N9-C10-S12-H29 66°; C4-C14-C15-N16 79° | 0.000 |
| 2 | C3-C4-C5-C6 75°; C4-C5-C6-N7 80°; N8-N9-C10-C11 122°; N9-C10-S12-H29 -73°; C4-C14-C15-N16 80°; hydrogen bond N16-H···N7 2.28 Å | 0.009 |
| 3 | C3-C4-C5-C6 90°; C4-C5-C6-N7 86°; N8-N9-C10-C11 -23°; N9-C10-S12-H29 64°; C4-C14-C15-N16 -68° | 0.010 |
| 4 | C3-C4-C5-C6 -89°; C4-C5-C6-N7 90°; N8-N9-C10-C11 -46°; N9-C10-S12-H29 -74°; C4-C14-C15-N16 68° | 0.018 |
| 5 | C3-C4-C5-C6 -29°; C4-C5-C6-N7 99°; N8-N9-C10-C11 128°; N9-C10-S12-H29 -70°; C4-C14-C15-N16 64° | 0.031 |

**Cc1cc(Cl)c(O)c2c1S[C@@H](C(N)=O)C2**

| conformer | shape | relative energy (eV) |
| --- | --- | --- |
| 1 | C4-C6-O7-H20 -1°; S10-C11-C12-N13 -13°; C11-C12-N13-H22 10° | 0.000 |
| 2 | C4-C6-O7-H20 1°; S10-C11-C12-N13 32°; C11-C12-N13-H22 -6° | 0.051 |
| 3 | C4-C6-O7-H20 0°; S10-C11-C12-N13 -66°; C11-C12-N13-H22 12° | 0.088 |